# Computed proton affinities (isolated molecules, 298.15 K, ±0.6 kcal/mol)

## FC(F)(F)c1ccc([SiH2]OCC2CCC2)cc1

ion formed,atom,proton affinity (kcal/mol)
FC(F)(F)c1ccc([SiH2][OH+]CC2CCC2)cc1,O,196.8

## O=C(CC(F)F)ON=Cc1ccccc1

ion formed,atom,proton affinity (kcal/mol)
O=C(CC(F)F)O[NH+]=Cc1ccccc1,N,211.0
[OH+]=C(CC(F)F)ON=Cc1ccccc1,O,204.4
O=C(CC(F)F)[OH+]N=Cc1ccccc1,O,181.2